Bond lengths and angles, calculated (gas phase, atoms numbered as in the SMILES, hydrogens last)

**N[C@H](O)Cc1ccc(Cl)cc1**

bond	length (Å)
N1-C2	1.430
C2-O3	1.427
C2-C4	1.527
C4-C5	1.502
C5:C6	1.395
C6:C7	1.391
C7:C8	1.387
C8-Cl9	1.731
C8:C10	1.389
C10:C11	1.389
C11:C5	1.396

angle	value (degrees)
N1-C2-O3	109.7
N1-C2-C4	109.8
O3-C2-C4	110.9
C2-C4-C5	112.1
C4-C5-C6	121.1
C4-C5-C11	120.5
C6-C5-C11	118.3
C5-C6-C7	121.2
C6-C7-C8	119.1
C7-C8-Cl9	119.5
C7-C8-C10	121.0
Cl9-C8-C10	119.5
C8-C10-C11	119.1
C10-C11-C5	121.3

**NC[C@](N)(O)B(O)O**

bond	length (Å)
N1-C2	1.464
C2-C3	1.525
C3-N4	1.431
C3-O5	1.455
C3-B6	1.607
B6-O7	1.350
B6-O8	1.361

angle	value (degrees)
N1-C2-C3	109.7
C2-C3-N4	108.3
C2-C3-O5	107.6
C2-C3-B6	113.0
N4-C3-O5	114.1
N4-C3-B6	110.2
O5-C3-B6	103.8
C3-B6-O7	121.9
C3-B6-O8	116.9
O7-B6-O8	121.2

**NC[C@](N)(O)C1CC1**

bond	length (Å)
N1-C2	1.462
C2-C3	1.528
C3-N4	1.438
C3-O5	1.422
C3-C6	1.516
C6-C7	1.500
C7-C8	1.503
C8-C6	1.502

angle	value (degrees)
N1-C2-C3	109.4
C2-C3-N4	108.3
C2-C3-O5	108.3
C2-C3-C6	110.9
N4-C3-O5	110.7
N4-C3-C6	107.8
O5-C3-C6	110.8
C3-C6-C7	119.3
C3-C6-C8	121.2
C7-C6-C8	60.1
C6-C7-C8	60.0
C7-C8-C6	59.9

**NC[C@](N)(O)CC1CC1**

bond	length (Å)
N1-C2	1.464
C2-C3	1.529
C3-N4	1.437
C3-O5	1.426
C3-C6	1.530
C6-C7	1.505
C7-C8	1.500
C8-C9	1.505
C9-C7	1.506

angle	value (degrees)
N1-C2-C3	110.0
C2-C3-N4	108.1
C2-C3-O5	108.1
C2-C3-C6	111.0
N4-C3-O5	110.4
N4-C3-C6	109.7
O5-C3-C6	109.7
C3-C6-C7	113.5
C6-C7-C8	119.0
C6-C7-C9	119.8
C8-C7-C9	60.1
C7-C8-C9	60.2
C8-C9-C7	59.8

**NC[C@](N)(O)CCC(=O)O**

bond	length (Å)
N1-C2	1.458
C2-C3	1.528
C3-N4	1.468
C3-O5	1.405
C3-C6	1.523
C6-C7	1.517
C7-C8	1.501
C8=O9	1.203
C8-O10	1.351

angle	value (degrees)
N1-C2-C3	107.8
C2-C3-N4	106.8
C2-C3-O5	109.2
C2-C3-C6	110.7
N4-C3-O5	107.8
N4-C3-C6	114.4
O5-C3-C6	107.7
C3-C6-C7	112.8
C6-C7-C8	112.2
C7-C8-O9	126.2
C7-C8-O10	111.6
O9-C8-O10	122.3

**NC[C@](N)(O)CF**

bond	length (Å)
N1-C2	1.460
C2-C3	1.533
C3-N4	1.438
C3-O5	1.412
C3-C6	1.521
C6-F7	1.390

angle	value (degrees)
N1-C2-C3	110.1
C2-C3-N4	108.8
C2-C3-O5	109.1
C2-C3-C6	111.7
N4-C3-O5	111.6
N4-C3-C6	105.9
O5-C3-C6	109.8
C3-C6-F7	110.2